Calculated conformers (isolated molecules, atoms numbered as in the SMILES, hydrogens last, ±0.1 kcal/mol):

**CSCCCCF**

{"conformer": "1", "shape": "C1-S2-C3-C4 70°; S2-C3-C4-C5 63°; C3-C4-C5-C6 177°; C4-C5-C6-F7 -62°", "delta_e_kcal_per_mol": 0.00}
{"conformer": "2", "shape": "C1-S2-C3-C4 -63°; S2-C3-C4-C5 -60°; C3-C4-C5-C6 -177°; C4-C5-C6-F7 -62°", "delta_e_kcal_per_mol": 0.17}
{"conformer": "3", "shape": "C1-S2-C3-C4 -177°; S2-C3-C4-C5 -58°; C3-C4-C5-C6 -53°; C4-C5-C6-F7 -56°", "delta_e_kcal_per_mol": 0.23}
{"conformer": "4", "shape": "C1-S2-C3-C4 -70°; S2-C3-C4-C5 -177°; C3-C4-C5-C6 -179°; C4-C5-C6-F7 63°", "delta_e_kcal_per_mol": 0.30}
{"conformer": "5", "shape": "C1-S2-C3-C4 179°; S2-C3-C4-C5 65°; C3-C4-C5-C6 176°; C4-C5-C6-F7 -62°", "delta_e_kcal_per_mol": 0.37}

**CSCCCCc1ccccc1**

{"conformer": "1", "shape": "C1-S2-C3-C4 60°; S2-C3-C4-C5 63°; C3-C4-C5-C6 -167°; C4-C5-C6-C7 64°; C5-C6-C7-C8 68°", "delta_e_kcal_per_mol": 0.00}
{"conformer": "2", "shape": "C1-S2-C3-C4 -63°; S2-C3-C4-C5 -54°; C3-C4-C5-C6 -58°; C4-C5-C6-C7 -58°; C5-C6-C7-C8 113°", "delta_e_kcal_per_mol": 0.67}
{"conformer": "3", "shape": "C1-S2-C3-C4 68°; S2-C3-C4-C5 63°; C3-C4-C5-C6 179°; C4-C5-C6-C7 -64°; C5-C6-C7-C8 -71°", "delta_e_kcal_per_mol": 0.82}
{"conformer": "4", "shape": "C1-S2-C3-C4 70°; S2-C3-C4-C5 177°; C3-C4-C5-C6 -179°; C4-C5-C6-C7 -180°; C5-C6-C7-C8 90°", "delta_e_kcal_per_mol": 0.96}
{"conformer": "5", "shape": "C1-S2-C3-C4 -69°; S2-C3-C4-C5 180°; C3-C4-C5-C6 -179°; C4-C5-C6-C7 -64°; C5-C6-C7-C8 104°", "delta_e_kcal_per_mol": 0.96}